**Calculated reaction enthalpies from bond strengths (gas phase, 298.15 K, bond dissociation enthalpies in kJ/mol, machine-learned potential, ±3 kJ/mol)**

COC(=O)CN(C)C(=O)CCc1ccccc1 + Br (hydrogen bromide) -> COC(=O)CN(C)C(=O)CBr + Cc1ccccc1 (toluene): ΔH 31 kJ/mol
  broken: C-C in COC(=O)CN(C)C(=O)CCc1ccccc1 314, Br-H in Br (hydrogen bromide) 365
  formed: C-Br in COC(=O)CN(C)C(=O)CBr 273, C-H in Cc1ccccc1 (toluene) 375